Calculated isomers (gas phase, 298.15 K):

C8H17NSi (±0.8 kJ/mol)

| isomer | relative enthalpy (kJ/mol) |
| --- | --- |
| C=CC[C@@H]1N[C@@H]1[Si](C)(C)C | 7.1 |
| C=CC[C@@H]1N[C@H]1[Si](C)(C)C | 0.0 |

C20H19NOS2 (±1.4 kJ/mol)

| isomer | relative enthalpy (kJ/mol) |
| --- | --- |
| c1ccc(C[C@@H]2SSC[C@@H]2OCc2ccc3cccnc3c2)cc1 | 9.3 |
| c1ccc(C[C@@H]2SSC[C@H]2OCc2ccc3cccnc3c2)cc1 | 0.0 |

C10H8N4O (±3 kJ/mol)

| isomer | relative enthalpy (kJ/mol) |
| --- | --- |
| O=C(Nc1ccccc1)c1ccnnn1 | 240.9 |
| O=C(Nc1ccccc1)c1nccnn1 | 194.7 |
| O=C(Nc1ccccn1)c1cnccn1 | 79.6 |
| CC(=O)Nc1nc2ccc(C#N)cc2[nH]1 | 0.0 |

C9H9F3N2S (±3 kJ/mol)

| isomer | relative enthalpy (kJ/mol) |
| --- | --- |
| FC(F)(F)[C@@H]1CCCc2cnncc2S1 | 122.0 |
| CNC(=S)Nc1ccc(C(F)(F)F)cc1 | 4.6 |
| Cc1ccc(NC(=S)NC(F)(F)F)cc1 | 0.0 |

C4H8BrNO2 (±1.5 kJ/mol)

| isomer | relative enthalpy (kJ/mol) |
| --- | --- |
| C[C@@H](Br)CC[N+](=O)[O-] | 276.9 |
| N[C@@](O)(Br)C[C@H]1CO1 | 130.7 |
| CC(=O)N[C@@H](Br)CO | 0.0 |

C15H20N2O3S2 (±4 kJ/mol)

| isomer | relative enthalpy (kJ/mol) |
| --- | --- |
| CS[C@@H]1OC[C@@H](C(C)(C)C)[C@@H](C#Cc2ncsc2/C=N\O)O1 | 508.0 |
| CS[C@@H]1c2nnc(O)cc2C[C@H]1S(=O)(=O)[C@@]12CCC[C@@H]1CC2 | 268.9 |
| NN[C@@]12CSC[C@@H](Oc3ccccc3)C[C@@]1(C(=O)O)CCS2 | 209.4 |
| O=C(N[C@@H]1SCC[C@@H]1NC(=O)C1CCCC1)c1cc(O)cs1 | 53.0 |
| Cc1cnc(C(=O)N[C@@H]2C[C@@H](C(=O)O)C[C@@H]3SCC[C@H]3C2)s1 | 0.0 |

C12H13NO2 (±1 kJ/mol)

| isomer | relative enthalpy (kJ/mol) |
| --- | --- |
| N#Cc1ccc([C@@H](O)/C=C/CCO)cc1 | 5.9 |
| N#Cc1ccc([C@@H](O)/C=C\CCO)cc1 | 0.0 |

C5H5F3O3 (±0.9 kJ/mol)

| isomer | relative enthalpy (kJ/mol) |
| --- | --- |
| COC(=O)/C=C\OC(F)(F)F | 13.5 |
| COC(=O)/C=C/OC(F)(F)F | 0.0 |